# Calculated vibrations of COC(=O)CCc1cccc(C(C)C)c1, C13H18O2 (gas phase, harmonic)

Harmonic vibrations (cm^-1): 21, 32, 44, 58, 104, 129, 136, 164, 195, 220, 238, 267, 294, 305, 319, 354, 375, 431, 468, 476, 534, 566, 616, 643, 710, 715, 722, 807, 855, 860, 914, 922, 927, 935, 970, 973, 989, 991, 1017, 1020, 1070, 1095, 1110, 1140, 1162, 1176, 1185, 1188, 1213, 1217, 1228, 1265, 1271, 1317, 1346, 1351, 1363, 1384, 1394, 1402, 1420, 1474, 1478, 1484, 1493, 1496, 1496, 1498, 1506, 1509, 1514, 1530, 1637, 1656, 1787, 3027, 3033, 3035, 3056, 3062, 3064, 3103, 3108, 3109, 3110, 3118, 3128, 3147, 3166, 3170, 3172, 3179, 3195
Zero-point energy: 748.6 kJ/mol
Entropy at 298.15 K (vibrations below 60 cm^-1 counted as 60): 523.8 J/(mol K)
Rotational constants (GHz): 0.745, 0.460, 0.358